Reaction enthalpies from bond strengths (calculated, isolated molecules, 298.15 K, bond dissociation enthalpies in kJ/mol, ±2 kJ/mol)

C=CCCC(O)CO + hydrogen, [H][H] -> methanol, CO + C=CCCCO; broken C-C in C=CCCC(O)CO 356.3, H-H in hydrogen, [H][H] 435.4; formed C-H in methanol, CO 401.6, C-H in C=CCCCO 395.6; ΔH 791.7 - 797.2 = -5.5 kJ/mol

NCCC(=O)OCF + ammonia, N -> NCCC(N)=O + OCF; broken C-O in NCCC(=O)OCF 398.8, N-H in ammonia, N 448.6; formed C-N in NCCC(N)=O 418.1, O-H in OCF 435.8; ΔH 847.4 - 853.9 = -6.5 kJ/mol